Computed isomers (gas phase, 298.15 K):

C13H8N4O2S (±0.3 kcal/mol):

isomer: enthalpy above the lowest of these (kcal/mol)
C#Cc1snc([N+](=O)[O-])c1/C=N\c1cnccc1C=C: 1.6
C#Cc1snc([N+](=O)[O-])c1/C=N/c1cnccc1C=C: 0.0

C9H16F2NOP (±0.2 kcal/mol):

CP(C)C(F)(F)[C@H]1CO[C@@H]2CNC[C@H]21: 16.8
CP(C)C(F)(F)[C@H]1CO[C@H]2CNC[C@H]12: 15.4
CP(C)C(F)(F)[C@H]1CO[C@H]2CNC[C@@H]12: 3.8
CP(C)C(F)(F)[C@H]1CO[C@@H]2CNC[C@@H]21: 0.0

C6H10NP (±0.4 kcal/mol):

CP(C)c1cc[nH]c1: 0.4
CP(C)c1ccc[nH]1: 0.0

C12H22OS (±0.2 kcal/mol):

CS[C@H]1CCCC[C@H]2CCOC[C@H]2C1: 1.4
CS[C@H]1CCCC[C@@H]2CCOC[C@@H]2C1: 0.7
CS[C@H]1CCCC[C@@H]2CCOC[C@H]2C1: 0.5
CS[C@H]1CCCC[C@H]2CCOC[C@@H]2C1: 0.0

C9H14NO4P (±0.7 kcal/mol):

COC(=O)c1nocc1[P@](C)CCCO: 109.0
COP(=O)(OC)OCc1ccc(N)cc1: 0.0

C8H9BO2S (±0.2 kcal/mol):

OB(O)/C=C\C=C/c1cccs1: 4.4
OB(O)/C=C/C=C\c1cccs1: 2.6
OB(O)/C=C\C=C\c1cccs1: 1.3
OB(O)/C=C/C=C/c1cccs1: 0.0

C13H16O (±0.2 kcal/mol):

CCC/C=C\c1cccc(C(C)=O)c1: 1.4
CCC/C=C/c1cccc(C(C)=O)c1: 0.0

C16H28N4O2S2 (±0.3 kcal/mol):

O=C(N[C@H]1CC[C@H]2CCSC[C@H]2N1)N[C@@H]1C[C@H]2CNC[C@@H]2SCO1: 6.7
O=C(N[C@H]1CC[C@H]2CCSC[C@H]2N1)N[C@H]1C[C@@H]2CNC[C@H]2SCO1: 3.3
O=C(N[C@H]1CC[C@@H]2CCSC[C@H]2N1)N[C@H]1C[C@H]2CNC[C@@H]2SCO1: 1.2
O=C(N[C@H]1CC[C@H]2CCSC[C@@H]2N1)N[C@H]1C[C@@H]2CNC[C@H]2SCO1: 0.0